Electron affinities of radicals (calculated, gas phase, 298.15 K, ±2 kJ/mol)

radical: anion | electron affinity (kJ/mol)
- N#C[CH]CCCCC(=O)O: N#C[CH-]CCCCC(=O)O | 145.0
- N#CCCCC[CH]C(=O)O: N#CCCCC[CH-]C(=O)O | 197.5
- N#CCCCCCC([O])=O: N#CCCCCCC(=O)[O-] | 368.7
- C[C](C#N)C(F)F: C[C-](C#N)C(F)F | 212.1
- CP(C)C(=N[O])c1cccc(NC(Cl)c2ncoc2CCO)c1: CP(C)C(=N[O-])c1cccc(NC(Cl)c2ncoc2CCO)c1 | 219.0
- CC(=O)[CH][SiH2]OCc1cccs1: CC(=O)[CH-][SiH2]OCc1cccs1 | 250.4
- CSCC([O])=CNC(C)=O: CSCC([O-])=CNC(C)=O | 195.3
- CSCC(O)=C[N]C(C)=O: CSCC(O)=C[N-]C(C)=O | 240.7
- [CH2]C(=O)NC=C(O)CSC: [CH2-]C(=O)NC=C(O)CSC | 212.3
- CS[C]1CC(CN)CCC1=O: CS[C-]1CC(CN)CCC1=O | 174.8
- CSC1CC(C[NH])CCC1=O: CSC1CC(C[NH-])CCC1=O | 102.8
- CSC1CC(CN)C[CH]C1=O: CSC1CC(CN)C[CH-]C1=O | 180.7